Distorted molecules: calculated positions (Å) and forces (eV/Å, ±0.009); atoms in the order of the SMILES, hydrogens last

C=C[C@@H](OC(=O)C[N+](=O)[O-])C1CCC1

Energy above the relaxed shape: 9.937 eV

27
positions, forces
C 1.481 0.645 -2.444 0.031 1.726 -1.158
C 0.265 1.009 -2.178 -4.157 3.024 0.928
C -0.710 0.452 -1.138 15.637 7.872 7.694
O 0.237 -0.695 -0.436 -3.119 0.112 -2.303
C -0.397 -1.854 -0.598 -3.513 -0.990 1.606
O -1.622 -2.090 -1.016 6.282 0.967 1.661
C 0.557 -2.943 0.097 -5.243 -2.790 -5.398
N 1.739 -2.435 0.546 2.224 0.712 -0.284
O 2.627 -2.375 -0.288 1.113 0.486 0.286
O 1.753 -2.071 1.705 0.644 0.335 0.498
C -0.902 1.457 0.138 2.603 -0.788 -8.176
C 0.387 1.889 0.901 -13.897 -20.595 8.880
C -0.708 1.719 2.196 0.283 3.890 0.956
C -1.495 0.810 1.168 -7.497 3.107 7.292
H 1.975 -0.100 -1.938 1.163 -1.656 0.625
H 1.899 1.343 -3.135 1.163 -0.292 -0.390
H -0.148 2.046 -2.616 0.859 -2.497 0.617
H -1.327 -0.024 -1.504 -11.825 -7.904 -5.845
H 0.548 -3.672 -0.850 1.259 1.345 1.949
H 0.151 -3.572 0.837 -1.180 0.000 1.037
H -1.470 2.116 -0.495 -0.323 1.702 0.987
H 0.617 2.592 0.633 9.147 23.158 -7.878
H 0.852 1.048 1.132 3.433 -2.953 -0.075
H -0.301 1.358 3.219 -0.634 0.268 -1.957
H -1.197 2.902 2.454 1.015 -3.660 -0.935
H -1.249 -0.121 1.378 1.300 -4.381 0.444
H -2.737 0.874 1.394 3.229 -0.197 -1.059

CC#CC(=O)/C=C/[C@@H](O)c1ccc(F)cc1

Energy above the relaxed shape: 2.347 eV

27
positions, forces
C 4.606 -0.834 -0.867 5.516 -1.730 3.678
C 3.579 -0.225 -1.508 -3.180 1.560 -1.481
C 2.631 0.337 -2.003 -1.127 -0.023 -0.830
C 1.444 0.864 -2.741 3.689 0.410 -3.118
O 1.561 1.067 -3.986 -0.647 -0.762 2.776
C 0.349 1.305 -1.987 -1.826 0.196 2.092
C 0.274 1.182 -0.639 -1.316 -0.755 -0.824
C -0.966 1.546 0.173 -1.242 -1.682 -1.620
O -1.997 2.195 -0.658 8.752 -1.493 -4.174
C -1.580 0.344 0.961 1.394 0.357 -4.598
C -1.408 0.198 2.285 -1.442 -1.074 1.652
C -1.983 -0.932 2.954 -0.095 0.079 -1.473
C -2.596 -1.913 2.128 2.608 4.394 -0.406
F -3.095 -2.941 2.659 -1.640 -3.071 1.542
C -2.595 -1.780 0.740 -1.800 -3.003 -0.713
C -2.064 -0.677 0.117 -0.715 -0.680 -0.566
H 5.611 -0.234 -1.059 -1.883 -1.161 0.483
H 4.490 -0.888 0.335 0.139 0.170 -2.768
H 4.844 -1.886 -1.213 -0.495 1.158 0.313
H -0.485 1.714 -2.511 -0.311 0.361 -0.362
H 1.038 0.610 -0.118 0.032 0.400 0.142
H -0.600 2.136 0.920 0.662 2.473 1.927
H -2.677 2.265 -0.159 -7.185 0.775 5.132
H -0.974 1.045 2.764 0.300 0.152 0.898
H -2.015 -1.037 4.029 0.183 -0.013 -0.038
H -3.135 -2.706 0.217 1.449 2.290 0.750
H -2.078 -0.694 -1.014 0.178 0.671 1.586